Calculated geometry and vibrations (isolated molecules, Å, at the energy minimum)

**CO[C@@H]1C[C@H](C(C)(C)C)CO1, C9H18O2**

Frequencies (harmonic, cm-1): 35, 70, 108, 154, 202, 209, 227, 256, 273, 277, 308, 321, 361, 378, 422, 458, 511, 564, 618, 766, 795, 838, 882, 950, 950, 960, 968, 988, 1007, 1024, 1030, 1050, 1090, 1110, 1121, 1152, 1186, 1190, 1233, 1250, 1259, 1265, 1300, 1314, 1331, 1355, 1375, 1394, 1402, 1407, 1409, 1434, 1476, 1483, 1487, 1491, 1496, 1498, 1513, 1514, 1522, 1523, 1526, 3011, 3022, 3025, 3031, 3038, 3046, 3047, 3087, 3089, 3097, 3100, 3101, 3106, 3109, 3123, 3126, 3141, 3146
Zero-point energy: 7.160 eV
Entropy at 298.15 K (vibrations below 60 cm^-1 counted as 60): 448.8 J/(mol K)
Rotational constants (GHz): 1.999, 0.699, 0.673

29
CO[C@@H]1C[C@H](C(C)(C)C)CO1
C -1.293 3.368 -0.673
O -1.301 1.953 -0.639
C -0.429 1.390 -1.585
C -0.527 -0.122 -1.457
C 0.655 -0.504 -0.538
C 0.299 -1.332 0.709
C 1.579 -1.581 1.507
C -0.723 -0.637 1.610
C -0.271 -2.677 0.261
C 1.318 0.851 -0.251
O 0.914 1.710 -1.317
H -1.986 3.706 0.091
H -1.625 3.732 -1.649
H -0.298 3.762 -0.468
H -0.649 1.792 -2.577
H -1.496 -0.397 -1.050
H -0.424 -0.586 -2.436
H 1.360 -1.104 -1.118
H 1.376 -2.219 2.368
H 2.332 -2.075 0.890
H 2.003 -0.647 1.879
H -1.642 -0.399 1.077
H -0.334 0.291 2.027
H -0.976 -1.294 2.443
H -0.468 -3.314 1.124
H 0.428 -3.200 -0.394
H -1.210 -2.549 -0.279
H 0.983 1.266 0.702
H 2.404 0.814 -0.260

**Cc1ncnc(N(C)[C@@](Oc2ccccc2C)(C(C)C)C(F)F)n1, C17H22F2N4O**

Frequencies (harmonic, cm-1): 26, 32, 37, 58, 66, 68, 99, 120, 145, 160, 163, 175, 182, 186, 194, 197, 210, 222, 232, 250, 255, 281, 320, 333, 344, 381, 383, 408, 414, 446, 455, 460, 489, 509, 555, 557, 584, 593, 619, 645, 657, 697, 730, 762, 778, 790, 824, 831, 878, 882, 900, 938, 956, 961, 980, 993, 999, 1008, 1014, 1017, 1046, 1058, 1065, 1071, 1073, 1076, 1124, 1141, 1145, 1163, 1171, 1176, 1178, 1204, 1213, 1216, 1249, 1262, 1277, 1305, 1317, 1334, 1363, 1369, 1373, 1380, 1406, 1407, 1417, 1424, 1426, 1444, 1463, 1477, 1485, 1486, 1488, 1492, 1499, 1502, 1508, 1511, 1516, 1524, 1533, 1552, 1582, 1623, 1638, 1654, 3039, 3044, 3049, 3058, 3065, 3072, 3103, 3117, 3123, 3128, 3129, 3130, 3130, 3135, 3167, 3169, 3175, 3177, 3190, 3198, 3207, 3246
Zero-point energy: 10.272 eV
Entropy at 298.15 K (vibrations below 60 cm^-1 counted as 60): 668.0 J/(mol K)
Rotational constants (GHz): 0.422, 0.174, 0.153

46
Cc1ncnc(N(C)[C@@](Oc2ccccc2C)(C(C)C)C(F)F)n1
C 0.879 -0.563 -5.559
C 1.074 -1.025 -4.152
N 1.915 -2.053 -3.962
C 2.038 -2.416 -2.690
N 1.431 -1.875 -1.643
C 0.620 -0.846 -1.946
N -0.039 -0.212 -0.948
C -1.099 0.718 -1.338
C 0.086 -0.647 0.461
O -0.571 0.261 1.303
C -0.137 1.550 1.553
C 0.685 2.291 0.717
C 0.998 3.605 1.058
C 0.483 4.173 2.213
C -0.344 3.415 3.036
C -0.667 2.099 2.727
C -1.547 1.272 3.617
C -0.636 -1.995 0.685
C -2.101 -1.916 0.271
C -0.527 -2.487 2.126
C 1.584 -0.811 0.879
F 2.415 0.007 0.194
F 1.709 -0.489 2.190
N 0.405 -0.392 -3.196
H 0.257 0.325 -5.583
H 1.846 -0.360 -6.013
H 0.410 -1.357 -6.138
H 2.701 -3.247 -2.483
H -1.681 0.972 -0.462
H -1.740 0.256 -2.085
H -0.675 1.623 -1.768
H 1.095 1.858 -0.180
H 1.644 4.177 0.408
H 0.723 5.193 2.475
H -0.748 3.849 3.942
H -2.423 0.909 3.080
H -1.011 0.397 3.986
H -1.881 1.859 4.470
H -0.127 -2.703 0.030
H -2.569 -2.888 0.421
H -2.637 -1.186 0.877
H -2.218 -1.651 -0.778
H 0.502 -2.629 2.450
H -1.038 -3.445 2.213
H -1.002 -1.784 2.809
H 1.920 -1.831 0.736

**c1ccc2c(c1)CC[C@@H]2CCCC1CCCCCC1, C19H28**

Frequencies (harmonic, cm-1): 13, 24, 50, 72, 89, 120, 156, 165, 199, 213, 234, 241, 294, 308, 312, 323, 363, 398, 413, 439, 454, 487, 508, 534, 556, 583, 592, 663, 718, 736, 752, 765, 789, 803, 809, 833, 857, 861, 869, 885, 889, 922, 926, 959, 967, 974, 985, 996, 998, 1024, 1034, 1043, 1044, 1058, 1078, 1089, 1102, 1108, 1113, 1140, 1143, 1161, 1171, 1181, 1185, 1205, 1225, 1230, 1231, 1237, 1252, 1263, 1280, 1297, 1304, 1314, 1316, 1321, 1331, 1346, 1351, 1359, 1361, 1369, 1375, 1383, 1385, 1396, 1401, 1404, 1406, 1413, 1483, 1485, 1487, 1490, 1490, 1492, 1494, 1494, 1502, 1505, 1510, 1513, 1515, 1630, 1654, 3000, 3004, 3009, 3011, 3012, 3012, 3019, 3022, 3023, 3026, 3031, 3038, 3047, 3050, 3056, 3058, 3060, 3060, 3066, 3070, 3070, 3087, 3090, 3103, 3171, 3176, 3188, 3201
Zero-point energy: 11.718 eV
Entropy at 298.15 K (vibrations below 60 cm^-1 counted as 60): 555.8 J/(mol K)
Rotational constants (GHz): 0.634, 0.192, 0.170

47
c1ccc2c(c1)CC[C@@H]2CCCC1CCCCCC1
C 3.954 -1.829 1.412
C 3.667 -1.958 0.055
C 3.219 -0.861 -0.679
C 3.063 0.363 -0.040
C 3.365 0.492 1.317
C 3.807 -0.600 2.050
C 3.145 1.913 1.768
C 3.111 2.682 0.435
C 2.559 1.676 -0.595
C 1.027 1.719 -0.649
C 0.419 0.738 -1.641
C -1.104 0.819 -1.722
C -1.846 0.527 -0.414
C -1.384 -0.807 0.183
C -2.298 -1.414 1.250
C -3.391 -2.310 0.671
C -4.500 -1.594 -0.092
C -4.032 -0.643 -1.193
C -3.361 0.619 -0.643
H 4.308 -2.686 1.968
H 3.798 -2.914 -0.432
H 3.009 -0.965 -1.735
H 4.048 -0.499 3.101
H 2.193 2.001 2.299
H 3.924 2.269 2.441
H 2.516 3.594 0.482
H 4.130 2.957 0.160
H 2.951 1.869 -1.596
H 0.640 1.522 0.356
H 0.717 2.735 -0.911
H 0.719 -0.278 -1.381
H 0.835 0.937 -2.633
H -1.454 0.113 -2.482
H -1.391 1.816 -2.070
H -1.591 1.315 0.301
H -1.263 -1.539 -0.622
H -0.385 -0.665 0.602
H -1.690 -2.021 1.924
H -2.740 -0.625 1.866
H -2.913 -3.037 0.007
H -3.848 -2.887 1.478
H -5.163 -2.347 -0.523
H -5.106 -1.018 0.614
H -4.904 -0.351 -1.780
H -3.362 -1.165 -1.882
H -3.858 0.882 0.294
H -3.540 1.457 -1.321

**OB(O)[C@@H]1C[C@@H]2C[C@@H](Oc3ccc(Cl)o3)C[C@H]2O1, C11H14BClO5**

Frequencies (harmonic, cm-1): 17, 32, 51, 54, 65, 96, 126, 180, 212, 226, 246, 274, 309, 324, 359, 388, 434, 478, 498, 532, 554, 567, 592, 602, 634, 658, 676, 680, 718, 738, 744, 789, 818, 844, 859, 905, 942, 956, 958, 968, 986, 1002, 1028, 1031, 1053, 1068, 1072, 1093, 1126, 1143, 1159, 1168, 1181, 1210, 1236, 1241, 1252, 1266, 1290, 1294, 1307, 1316, 1324, 1340, 1376, 1391, 1409, 1412, 1418, 1428, 1460, 1488, 1494, 1506, 1599, 1651, 2934, 3022, 3042, 3048, 3050, 3062, 3070, 3126, 3129, 3134, 3275, 3287, 3774, 3856
Zero-point energy: 6.864 eV
Entropy at 298.15 K (vibrations below 60 cm^-1 counted as 60): 542.1 J/(mol K)
Rotational constants (GHz): 1.370, 0.120, 0.118

32
OB(O)[C@@H]1C[C@@H]2C[C@@H](Oc3ccc(Cl)o3)C[C@H]2O1
O 0.250 1.865 5.135
B 0.341 0.789 4.309
O 0.025 -0.456 4.748
C 0.796 0.998 2.809
C -0.096 1.972 1.983
C -0.078 1.269 0.641
C -1.109 1.300 -0.470
C -0.826 -0.037 -1.198
O -0.009 0.291 -2.331
C 0.183 -0.714 -3.182
C -0.205 -2.014 -3.251
C 0.355 -2.512 -4.482
C 1.022 -1.475 -5.029
Cl 1.921 -1.315 -6.455
O 0.933 -0.358 -4.250
C -0.064 -0.956 -0.194
C -0.189 -0.165 1.091
O 0.762 -0.306 2.125
H -0.036 1.618 6.017
H 0.168 -1.074 4.022
H 1.833 1.338 2.757
H 0.320 2.976 1.986
H -1.111 2.020 2.381
H 0.917 1.384 0.197
H -2.121 1.291 -0.061
H -1.023 2.129 -1.166
H -1.740 -0.501 -1.573
H -0.794 -2.554 -2.535
H 0.272 -3.501 -4.893
H -0.478 -1.960 -0.142
H 0.982 -1.023 -0.496
H -1.200 -0.318 1.504

**OB(O)[C@@H]1C[C@@H]2C[C@H](Oc3ccc(Cl)o3)C[C@@H]2O1, C11H14BClO5**

Frequencies (harmonic, cm-1): 15, 37, 55, 69, 83, 124, 130, 153, 188, 242, 251, 299, 302, 327, 377, 407, 425, 462, 520, 540, 558, 576, 591, 604, 663, 670, 681, 717, 760, 772, 796, 816, 825, 836, 858, 877, 936, 948, 952, 973, 982, 1002, 1024, 1027, 1030, 1044, 1053, 1062, 1082, 1109, 1123, 1173, 1178, 1217, 1234, 1239, 1256, 1273, 1282, 1287, 1303, 1322, 1338, 1347, 1362, 1367, 1376, 1391, 1400, 1436, 1456, 1469, 1487, 1498, 1594, 1658, 2988, 3024, 3052, 3057, 3059, 3069, 3085, 3114, 3122, 3122, 3271, 3283, 3801, 3853
Zero-point energy: 6.868 eV
Entropy at 298.15 K (vibrations below 60 cm^-1 counted as 60): 533.8 J/(mol K)
Rotational constants (GHz): 0.517, 0.316, 0.216

32
OB(O)[C@@H]1C[C@@H]2C[C@H](Oc3ccc(Cl)o3)C[C@@H]2O1
O 1.934 1.550 -1.635
B 2.734 1.176 -0.608
O 4.086 1.293 -0.732
C 2.167 0.538 0.722
C 2.050 -0.991 0.659
C 0.926 -1.299 1.662
C -0.189 -2.225 1.142
C -1.273 -1.295 0.620
O -0.858 -0.895 -0.705
C -1.650 -0.013 -1.306
C -2.982 0.235 -1.332
C -3.152 1.350 -2.228
C -1.915 1.671 -2.659
Cl -1.343 2.846 -3.733
O -0.970 0.857 -2.101
C -1.234 -0.119 1.587
C 0.245 0.079 1.882
O 0.815 0.964 0.925
H 0.999 1.403 -1.461
H 4.329 1.637 -1.595
H 2.772 0.819 1.593
H 2.986 -1.487 0.906
H 1.748 -1.299 -0.342
H 1.343 -1.680 2.593
H -0.611 -2.810 1.959
H 0.151 -2.916 0.373
H -2.251 -1.773 0.546
H -3.747 -0.297 -0.797
H -4.068 1.834 -2.515
H -1.701 0.783 1.195
H -1.762 -0.408 2.498
H 0.423 0.474 2.886

**CC(=O)Nc1ccc(N(C)C)s1, C8H12N2OS**

Frequencies (harmonic, cm-1): 36, 47, 58, 76, 114, 144, 205, 220, 262, 265, 306, 343, 373, 400, 444, 458, 518, 536, 585, 611, 626, 699, 715, 762, 766, 828, 945, 983, 1010, 1057, 1066, 1082, 1124, 1157, 1176, 1229, 1244, 1275, 1307, 1348, 1374, 1407, 1447, 1471, 1476, 1495, 1496, 1500, 1507, 1517, 1524, 1583, 1622, 1742, 2970, 2980, 3055, 3090, 3093, 3131, 3134, 3137, 3163, 3202, 3237, 3645
Zero-point energy: 5.294 eV
Entropy at 298.15 K (vibrations below 60 cm^-1 counted as 60): 478.2 J/(mol K)
Rotational constants (GHz): 2.281, 0.435, 0.371

24
CC(=O)Nc1ccc(N(C)C)s1
C 0.175 4.684 0.669
C -0.135 3.276 0.229
O -0.782 3.024 -0.771
N 0.389 2.295 1.016
C 0.256 0.922 0.791
C 0.761 -0.061 1.585
C 0.499 -1.368 1.077
C -0.216 -1.342 -0.089
N -0.731 -2.414 -0.816
C -0.679 -2.273 -2.262
C -0.268 -3.707 -0.357
S -0.567 0.289 -0.596
H -0.675 5.315 0.427
H 1.037 5.046 0.111
H 0.392 4.754 1.733
H 0.912 2.561 1.831
H 1.316 0.135 2.491
H 0.825 -2.271 1.567
H 0.350 -2.270 -2.643
H -1.222 -3.100 -2.714
H -1.163 -1.347 -2.566
H -0.761 -4.481 -0.941
H -0.535 -3.842 0.689
H 0.819 -3.823 -0.460